Computed vibrations (isolated molecules, harmonic)

C#CCC(=O)N(C)CNC(C)=O, C8H12N2O2:

Vibrational wavenumbers, cm⁻¹: 28, 42, 47, 70, 86, 93, 125, 162, 188, 221, 307, 334, 358, 412, 428, 455, 503, 544, 607, 634, 652, 658, 677, 718, 792, 863, 954, 971, 1005, 1013, 1059, 1071, 1126, 1155, 1163, 1229, 1258, 1279, 1313, 1367, 1406, 1419, 1451, 1465, 1475, 1480, 1490, 1495, 1505, 1532, 1548, 1714, 1746, 2180, 3057, 3059, 3063, 3105, 3127, 3130, 3140, 3158, 3166, 3170, 3463, 3645
Zero-point energy: 123.2 kcal/mol
Entropy at 298.15 K (vibrations below 60 cm^-1 counted as 60): 493.4 J/(mol K)
Rotational constants (GHz): 1.319, 0.613, 0.561

C#C[C@@]12CS[C@@H](SC)N(C(F)(F)F)[C@@]1(C=O)CCO[C@@H](Cl)[C@@H]2NC, C14H18ClF3N2O2S2:

Vibrational wavenumbers, cm⁻¹: 39, 47, 63, 65, 81, 86, 102, 130, 138, 153, 164, 171, 182, 188, 195, 203, 204, 218, 232, 252, 273, 288, 300, 314, 329, 347, 354, 372, 390, 405, 422, 431, 450, 487, 501, 514, 542, 546, 579, 602, 618, 639, 663, 671, 678, 710, 737, 746, 756, 799, 811, 821, 862, 882, 900, 908, 978, 979, 984, 997, 1011, 1028, 1040, 1060, 1083, 1088, 1103, 1126, 1127, 1160, 1165, 1167, 1181, 1189, 1202, 1218, 1250, 1266, 1277, 1291, 1297, 1312, 1327, 1339, 1353, 1362, 1381, 1400, 1410, 1431, 1442, 1462, 1465, 1473, 1489, 1492, 1500, 1507, 1510, 1535, 1758, 2166, 2984, 3017, 3040, 3050, 3050, 3059, 3081, 3083, 3088, 3099, 3110, 3116, 3129, 3147, 3148, 3160, 3460, 3572
Zero-point energy: 199.2 kcal/mol
Entropy at 298.15 K (vibrations below 60 cm^-1 counted as 60): 678.9 J/(mol K)
Rotational constants (GHz): 0.336, 0.159, 0.137

C#C[C@@]12CS[C@@H](SC)N(C(F)(F)F)[C@]1(C=O)CCO[C@@H](Cl)[C@@H]2NC, C14H18ClF3N2O2S2:

Vibrational wavenumbers, cm⁻¹: 47, 57, 67, 75, 83, 89, 102, 112, 132, 137, 145, 155, 172, 181, 198, 205, 211, 217, 232, 254, 270, 289, 291, 310, 319, 322, 330, 358, 381, 388, 418, 436, 462, 493, 510, 529, 546, 562, 601, 627, 644, 652, 661, 663, 690, 705, 707, 740, 767, 771, 808, 814, 831, 859, 865, 900, 949, 978, 983, 988, 993, 1003, 1038, 1042, 1078, 1094, 1106, 1119, 1148, 1154, 1167, 1174, 1187, 1202, 1206, 1225, 1263, 1270, 1289, 1292, 1307, 1313, 1338, 1353, 1358, 1385, 1387, 1390, 1408, 1417, 1422, 1462, 1467, 1473, 1475, 1493, 1500, 1516, 1532, 1544, 1780, 2161, 3007, 3010, 3038, 3064, 3074, 3080, 3085, 3089, 3103, 3124, 3127, 3130, 3140, 3145, 3147, 3153, 3454, 3579
Zero-point energy: 199.2 kcal/mol
Entropy at 298.15 K (vibrations below 60 cm^-1 counted as 60): 682.5 J/(mol K)
Rotational constants (GHz): 0.314, 0.169, 0.145

C#C[C@@]12CS[C@@H](SC)N(C(F)(F)F)[C@]1(C=O)CCO[C@@H](Cl)[C@H]2NC, C14H18ClF3N2O2S2:

Vibrational wavenumbers, cm⁻¹: 25, 43, 57, 58, 80, 92, 103, 125, 136, 140, 147, 174, 182, 194, 205, 209, 222, 229, 241, 243, 279, 289, 298, 304, 312, 339, 344, 356, 367, 378, 402, 416, 435, 459, 473, 507, 543, 578, 602, 641, 645, 660, 665, 680, 699, 709, 728, 756, 759, 772, 799, 832, 836, 855, 870, 898, 948, 976, 988, 990, 994, 1017, 1034, 1054, 1060, 1081, 1108, 1122, 1156, 1158, 1171, 1172, 1188, 1200, 1206, 1216, 1243, 1256, 1262, 1288, 1300, 1307, 1333, 1348, 1351, 1360, 1387, 1396, 1402, 1410, 1422, 1458, 1465, 1467, 1487, 1490, 1502, 1506, 1522, 1540, 1770, 2167, 3005, 3010, 3035, 3046, 3055, 3058, 3061, 3084, 3091, 3108, 3127, 3131, 3134, 3140, 3154, 3167, 3457, 3560
Zero-point energy: 198.8 kcal/mol
Entropy at 298.15 K (vibrations below 60 cm^-1 counted as 60): 681.9 J/(mol K)
Rotational constants (GHz): 0.358, 0.152, 0.141

C#CC/N=C/C(=C)C, C7H9N:

Vibrational wavenumbers, cm⁻¹: 41, 85, 155, 185, 194, 248, 318, 344, 442, 485, 514, 629, 643, 666, 723, 862, 929, 939, 978, 1001, 1022, 1049, 1071, 1076, 1253, 1341, 1361, 1390, 1424, 1453, 1479, 1486, 1498, 1671, 1701, 2181, 2992, 3012, 3050, 3075, 3119, 3140, 3146, 3239, 3466
Zero-point energy: 87.3 kcal/mol
Entropy at 298.15 K (vibrations below 60 cm^-1 counted as 60): 388.8 J/(mol K)
Rotational constants (GHz): 5.234, 0.892, 0.845

CC(=O)C/C=C/Cc1ccccc1, C12H14O:

Vibrational wavenumbers, cm⁻¹: 15, 21, 34, 64, 94, 130, 172, 224, 289, 303, 340, 378, 410, 442, 511, 548, 581, 604, 629, 711, 762, 774, 823, 857, 859, 892, 915, 932, 984, 987, 1001, 1005, 1019, 1042, 1049, 1084, 1089, 1114, 1160, 1173, 1198, 1211, 1228, 1268, 1286, 1314, 1328, 1336, 1362, 1366, 1394, 1471, 1480, 1484, 1486, 1490, 1532, 1633, 1653, 1713, 1774, 3039, 3041, 3050, 3088, 3112, 3115, 3133, 3146, 3163, 3168, 3170, 3186, 3195, 3208
Zero-point energy: 142.7 kcal/mol
Entropy at 298.15 K (vibrations below 60 cm^-1 counted as 60): 477.8 J/(mol K)
Rotational constants (GHz): 1.556, 0.363, 0.322